Molecules relaxed and distorted, calculated positions (Å). Atoms in the order of the SMILES, hydrogens last

C/N=C(\CSC)B(O)O

5.9 kcal/mol higher:
atom x y z
C1 1.468 1.265 1.067
N2 0.517 0.192 1.307
C3 0.228 -0.644 0.371
C4 0.685 -0.550 -1.070
S5 -0.739 -0.059 -2.094
C6 -0.975 1.630 -1.547
B7 -0.778 -1.800 0.829
O8 -1.291 -1.731 2.044
O9 -1.001 -2.880 0.046
H10 2.476 0.892 0.833
H11 1.494 1.937 1.960
H12 1.145 1.905 0.216
H13 0.945 -1.573 -1.427
H14 1.497 0.099 -1.216
H15 -1.920 1.967 -2.039
H16 -1.173 1.616 -0.431
H17 -0.096 2.222 -1.783
H18 -0.949 -0.951 2.509
H19 -1.576 -3.499 0.390

Relaxed:
atom x y z
C1 1.458 1.273 1.063
N2 0.519 0.185 1.312
C3 0.217 -0.639 0.375
C4 0.676 -0.564 -1.055
S5 -0.720 -0.077 -2.106
C6 -0.983 1.606 -1.525
B7 -0.760 -1.802 0.831
O8 -1.316 -1.740 2.064
O9 -0.972 -2.859 0.005
H10 2.459 0.882 0.875
H11 1.501 1.906 1.945
H12 1.167 1.886 0.210
H13 0.945 -1.559 -1.406
H14 1.515 0.109 -1.214
H15 -1.861 1.978 -2.047
H16 -1.175 1.625 -0.454
H17 -0.133 2.243 -1.766
H18 -0.978 -0.945 2.497
H19 -1.559 -3.509 0.397

CC(C)/C=C\[C@@H]1C[C@@H]1S

51.3 kcal/mol higher:
atom x y z
C1 2.199 1.348 0.689
C2 0.742 1.428 0.726
C3 0.117 2.737 0.869
C4 0.001 0.267 1.088
C5 -0.664 -0.749 0.527
C6 -0.866 -0.967 -0.917
C7 -2.094 -1.697 -1.395
C8 -0.752 -2.358 -1.517
S9 -0.450 -3.795 -0.513
H10 2.633 0.419 0.325
H11 2.715 2.182 0.214
H12 2.381 1.408 1.763
H13 0.553 1.325 -0.677
H14 0.237 2.846 1.948
H15 0.628 3.573 0.390
H16 -0.947 2.805 0.641
H17 0.058 0.288 2.173
H18 -1.101 -1.495 1.177
H19 -0.501 -0.190 -1.572
H20 -2.578 -1.363 -2.300
H21 -2.754 -2.078 -0.629
H22 -0.328 -2.406 -2.509
H23 0.815 -3.508 -0.180

Relaxed:
atom x y z
C1 2.199 1.348 0.689
C2 0.698 1.405 0.402
C3 0.117 2.737 0.869
C4 0.001 0.267 1.088
C5 -0.664 -0.749 0.527
C6 -0.866 -0.967 -0.917
C7 -2.094 -1.697 -1.395
C8 -0.752 -2.358 -1.517
S9 -0.450 -3.795 -0.513
H10 2.633 0.419 0.325
H11 2.715 2.182 0.214
H12 2.381 1.408 1.763
H13 0.553 1.325 -0.677
H14 0.237 2.846 1.948
H15 0.628 3.573 0.390
H16 -0.947 2.805 0.641
H17 0.058 0.288 2.173
H18 -1.101 -1.495 1.177
H19 -0.501 -0.190 -1.572
H20 -2.578 -1.363 -2.300
H21 -2.754 -2.078 -0.629
H22 -0.328 -2.406 -2.509
H23 0.815 -3.508 -0.180

CC(=O)/C=C/C=C/Cl

273.5 kcal/mol higher:
atom x y z
C1 -1.936 0.748 -1.636
C2 -1.243 1.376 -0.612
O3 -1.708 2.555 -0.324
C4 -0.136 1.109 0.541
C5 0.409 -0.371 0.346
C6 1.591 -0.404 1.257
C7 2.024 -1.700 1.148
Cl8 3.283 -2.228 2.170
H9 -2.283 -0.602 -1.183
H10 -1.087 0.290 -2.474
H11 -2.414 1.054 -2.313
H12 0.099 1.767 1.216
H13 0.030 -0.952 -0.478
H14 1.728 0.025 1.847
H15 1.872 -2.615 0.256

Relaxed:
atom x y z
C1 -1.781 0.490 -1.624
C2 -1.328 1.430 -0.534
O3 -1.839 2.525 -0.392
C4 -0.246 1.008 0.378
C5 0.387 -0.175 0.309
C6 1.445 -0.563 1.217
C7 2.055 -1.749 1.115
Cl8 3.314 -2.240 2.173
H9 -2.149 -0.443 -1.197
H10 -0.955 0.249 -2.291
H11 -2.575 0.970 -2.187
H12 0.019 1.737 1.134
H13 0.110 -0.892 -0.455
H14 1.742 0.132 1.992
H15 1.802 -2.481 0.363

N#CCc1ccc(Br)cc1

Relaxed:
atom x y z
N1 3.665 -0.433 -0.857
C2 2.820 0.248 -0.460
C3 1.745 1.108 0.042
C4 0.409 0.402 0.060
C5 0.001 -0.305 1.186
C6 -1.224 -0.962 1.207
C7 -2.039 -0.903 0.085
Br8 -3.709 -1.780 0.107
C9 -1.649 -0.209 -1.053
C10 -0.421 0.441 -1.057
H11 2.016 1.436 1.046
H12 1.699 1.996 -0.589
H13 0.640 -0.347 2.058
H14 -1.544 -1.505 2.083
H15 -2.294 -0.174 -1.917
H16 -0.111 0.984 -1.940

16.3 kcal/mol higher:
atom x y z
N1 3.714 -0.413 -0.869
C2 2.828 0.271 -0.427
C3 1.829 1.116 0.071
C4 0.426 0.313 0.070
C5 -0.017 -0.341 1.255
C6 -1.199 -1.055 1.139
C7 -2.052 -0.906 0.051
Br8 -3.730 -1.760 0.125
C9 -1.587 -0.185 -1.087
C10 -0.407 0.463 -1.021
H11 1.992 1.462 1.077
H12 1.758 1.961 -0.598
H13 0.607 -0.343 2.161
H14 -1.538 -1.491 2.058
H15 -2.247 -0.196 -1.952
H16 -0.076 0.985 -1.873

C=CC[C@@H](O)[C@H](O)CCO

131.0 kcal/mol higher:
atom x y z
C1 0.481 3.155 2.269
C2 -0.443 2.564 1.474
C3 -0.415 0.909 1.083
C4 0.144 0.872 -0.233
O5 1.490 1.215 -0.281
C6 0.283 -0.688 -0.411
O7 1.169 -0.976 -1.750
C8 -0.874 -1.517 -0.611
C9 -0.781 -2.946 -1.061
O10 -0.257 -3.216 -2.359
H11 0.187 4.273 2.127
H12 1.199 2.651 2.736
H13 -1.138 3.198 0.726
H14 -1.417 0.412 1.139
H15 0.366 0.794 1.705
H16 -0.335 1.061 -1.172
H17 1.581 2.159 0.133
H18 1.011 -1.295 0.447
H19 1.718 -0.270 -1.654
H20 -1.603 -1.061 -1.076
H21 -1.442 -1.383 0.439
H22 0.249 -3.282 -0.358
H23 -1.670 -3.543 -0.835
H24 0.201 -2.554 -2.690

Relaxed:
atom x y z
C1 0.369 3.188 2.162
C2 -0.447 2.491 1.369
C3 -0.353 1.013 1.154
C4 0.255 0.705 -0.211
O5 1.568 1.247 -0.307
C6 0.426 -0.780 -0.478
O7 1.125 -0.949 -1.708
C8 -0.885 -1.535 -0.578
C9 -0.701 -2.990 -0.990
O10 -0.402 -3.146 -2.361
H11 0.278 4.259 2.261
H12 1.135 2.696 2.746
H13 -1.207 3.017 0.799
H14 -1.347 0.567 1.214
H15 0.273 0.560 1.926
H16 -0.376 1.126 -1.003
H17 1.539 2.159 -0.004
H18 1.029 -1.200 0.336
H19 1.864 -0.333 -1.693
H20 -1.542 -1.045 -1.300
H21 -1.377 -1.510 0.397
H22 0.073 -3.450 -0.364
H23 -1.628 -3.537 -0.819
H24 0.332 -2.550 -2.547

COOCC1CCC1

Relaxed:
atom x y z
C1 1.898 1.744 -1.535
O2 0.587 1.481 -1.985
O3 0.476 0.030 -2.013
C4 -0.695 -0.276 -1.274
C5 -0.548 -0.046 0.207
C6 -1.681 -0.575 1.117
C7 -0.601 -0.993 2.140
C8 0.439 -0.932 0.999
H9 1.992 2.827 -1.565
H10 2.634 1.292 -2.199
H11 2.046 1.382 -0.517
H12 -0.852 -1.337 -1.480
H13 -1.538 0.288 -1.681
H14 -0.365 1.011 0.404
H15 -2.448 0.126 1.437
H16 -2.159 -1.449 0.671
H17 -0.733 -1.938 2.659
H18 -0.430 -0.206 2.873
H19 1.423 -0.527 1.226
H20 0.560 -1.901 0.515

158.2 kcal/mol higher:
atom x y z
C1 1.969 1.679 -1.540
O2 0.691 1.584 -1.899
O3 0.463 -0.108 -1.972
C4 -0.688 -0.315 -1.437
C5 -0.615 0.092 0.227
C6 -1.568 -0.496 1.134
C7 -0.580 -0.804 2.000
C8 0.554 -0.935 1.127
H9 1.851 2.745 -1.500
H10 2.670 1.121 -2.350
H11 2.027 1.263 -0.588
H12 -0.819 -1.352 -1.601
H13 -1.588 0.229 -1.752
H14 -0.295 0.946 0.403
H15 -2.500 0.291 1.467
H16 -2.333 -1.562 0.707
H17 -0.867 -1.880 2.572
H18 -0.383 -0.223 2.710
H19 1.449 -0.495 1.079
H20 0.536 -1.918 0.413